Calculated positions (Å), a relaxed molecule. Atoms in the order of the SMILES, hydrogens last

OCCc1cccnc1-c1ccncc1

Bonds of each atom but hydrogen, with their lengths:
O1: C2 1.417, H16 0.960
C2: O1 1.417, C3 1.527, H17 1.089, H18 1.094
C3: C2 1.527, C4 1.505, H19 1.090, H20 1.088
C4: C3 1.505, C5 1.393, C9 1.406
C5: C4 1.393, C6 1.388, H21 1.081
C6: C5 1.388, C7 1.387, H22 1.080
C7: C6 1.387, N8 1.334, H23 1.081
N8: C7 1.334, C9 1.339
C9: C4 1.406, N8 1.339, C10 1.486
C10: C9 1.486, C11 1.393, C15 1.391
C11: C10 1.393, C12 1.390, H24 1.081
C12: C11 1.390, N13 1.334, H25 1.082
N13: C12 1.334, C14 1.336
C14: N13 1.336, C15 1.389, H26 1.082
C15: C10 1.391, C14 1.389, H27 1.080

atom  x (Å)   y (Å)   z (Å)
O1    -1.168  0.062   -3.025
C2    -1.707  0.243   -1.727
C3    -0.978  1.331   -0.941
C4    0.471   0.976   -0.740
C5    1.431   1.484   -1.612
C6    2.751   1.065   -1.519
C7    3.069   0.117   -0.558
N8    2.175   -0.388  0.293
C9    0.910   0.046   0.219
C10   -0.006  -0.559  1.221
C11   -0.751  0.213   2.109
C12   -1.558  -0.425  3.044
N13   -1.675  -1.750  3.144
C14   -0.949  -2.482  2.295
C15   -0.104  -1.942  1.334
H16   -0.275  -0.277  -2.932
H17   -2.746  0.532   -1.875
H18   -1.693  -0.694  -1.163
H19   -1.043  2.265   -1.500
H20   -1.494  1.474   0.006
H21   1.134   2.199   -2.367
H22   3.511   1.452   -2.181
H23   4.079   -0.257  -0.460
H24   -0.686  1.292   2.098
H25   -2.134  0.159   3.750
H26   -1.044  -3.555  2.393
H27   0.477   -2.584  0.688